# Spider of single atoms of Cl and Na, Na18Cl20, calculated

Start (Å):
Cl (1.81, 2.32, -0.01); Na (-0.64, 2.74, -0.06); Na (-2.45, 1.08, -0.01); Na (-2.48, -1.16, -0.03); Na (-0.72, -2.62, -0.08); Cl (1.78, -2.29, -0.04); Na (5.18, 2.25, 1.37); Cl (7.41, 3.10, 2.30); Cl (9.30, 3.83, 0.16); Na (10.95, 4.54, -2.00); Cl (2.11, 5.25, 1.32); Na (3.15, 7.50, 2.36); Cl (3.73, 9.32, 0.10); Cl (4.34, 10.93, -2.02); Cl (-2.20, 5.19, 1.35); Na (-3.21, 7.42, 2.34); Cl (-3.95, 9.15, 0.20); Cl (-4.49, 10.93, -1.99); Na (-5.27, 2.14, 1.38); Cl (-7.41, 2.92, 2.37); Cl (-9.20, 3.72, 0.10); Cl (-10.98, 4.43, -1.92); Na (-5.15, -2.26, 1.42); Cl (-7.48, -3.12, 2.19); Cl (-9.18, -3.94, 0.14); Na (-10.89, -4.58, -1.99); Cl (-2.21, -5.27, 1.24); Cl (-3.14, -7.37, 2.30); Na (-3.69, -9.19, 0.22); Cl (-4.56, -10.91, -1.87); Na (2.28, -5.20, 1.41); Na (3.10, -7.35, 2.27); Na (3.76, -9.17, 0.10); Na (4.63, -10.88, -2.00); Na (5.24, -2.18, 1.47); Na (7.48, -2.97, 2.34); Cl (9.10, -3.72, 0.17); Cl (10.98, -4.49, -1.99)

Relaxed: Na18Cl20
Energy released: 1311 kcal/mol, ±2%

Relaxed positions (Å):
Cl (0.47, -0.50, -0.43); Na (-0.93, 4.74, -0.69); Na (-2.05, 0.78, -0.14); Na (-3.85, -3.40, -1.46); Na (-0.85, -2.03, -2.36); Cl (1.68, -3.27, -2.49); Na (1.68, 2.00, -0.24); Cl (2.06, -2.64, 2.79); Cl (3.99, 0.82, -0.00); Na (4.09, 2.17, 2.36); Cl (1.91, 3.53, 1.88); Na (1.80, 6.04, 1.44); Cl (1.99, 5.08, -1.59); Cl (3.17, 6.64, -0.92); Cl (-2.60, 3.21, 0.57); Na (-2.17, 5.05, 2.57); Cl (-0.65, 6.63, 1.09); Cl (0.38, 3.08, -2.27); Na (-4.02, 2.09, 2.71); Cl (-3.49, 3.96, 4.40); Cl (-5.98, 0.74, 1.56); Cl (-5.75, -2.88, 0.22); Na (-4.84, -1.53, 2.24); Cl (-2.52, -0.27, 2.31); Cl (-3.27, -0.80, -1.92); Na (-5.68, -0.44, -0.72); Cl (-1.97, -4.38, -2.90); Cl (-0.83, -3.81, 0.82); Na (-0.12, -5.26, -1.36); Cl (2.01, -6.03, 0.09); Na (-0.26, -1.46, 2.16); Na (1.05, -5.04, 2.35); Na (1.74, -3.00, 0.20); Na (3.65, -4.89, -1.56); Na (3.15, -1.01, -1.66); Na (4.42, -1.29, 2.00); Cl (4.45, -2.86, -0.23); Cl (5.20, 0.34, 3.79)

Heated to 2200 K, 1.5 ps at each temperature: Na17Cl17, Cl2 and NaCl